Computed bonds broken and formed (gas phase, 298.15 K, bond dissociation enthalpies in kJ/mol, ±2 kJ/mol)

CC#CC=NC(=O)CC(C)C + [H][H] → CC#CC=NC=O + CC(C)C; broken C-C in CC#CC=NC(=O)CC(C)C 275.2, H-H in [H][H] 435.4; formed C-H in CC#CC=NC=O 290.5, C-H in CC(C)C 425.8; ΔH 710.6 - 716.3 = -5.7 kJ/mol

CC#CC=NC(=O)Cc1cccs1 + N → NCc1cccs1 + CC#CC=NC=O; broken C-C in CC#CC=NC(=O)Cc1cccs1 210.8, N-H in N 448.6; formed C-N in NCc1cccs1 295.6, C-H in CC#CC=NC=O 290.5; ΔH 659.4 - 586.1 = 73.3 kJ/mol

CC(=O)CC(=O)N=C[SiH3] + CCl → CC(C)=O + O=C(CCl)N=C[SiH3]; broken C-C in CC(=O)CC(=O)N=C[SiH3] 322.5, C-Cl in CCl 349.7; formed C-C in CC(C)=O 352.2, C-Cl in O=C(CCl)N=C[SiH3] 311.9; ΔH 672.2 - 664.1 = 8.1 kJ/mol